Electron affinities of radicals (computed, gas phase, 298.15 K, ±0.5 kcal/mol)

{"radical": "COC(=O)[C]1CCSCC1", "anion": "COC(=O)[C-]1CCSCC1", "electron_affinity_kcal_per_mol": 38.9}
{"radical": "[C]#CCOc1cccc(C=O)c1", "anion": "[C-]#CCOc1cccc(C=O)c1", "electron_affinity_kcal_per_mol": 82.3}